Calculated conformers (gas phase, atoms numbered as in the SMILES, hydrogens last, from a machine-learned potential, ±0.4 kJ/mol):

**NC(=O)[C@@]1(Cl)CCC[C@]2(CCO)NCC[C@@H]2C1**

conformer: shape | relative energy (kJ/mol)
1: H18-N1-C2-O3 162°; N1-C2-C4-Cl5 48°; C8-C9-C10-C11 -47°; C9-C10-C11-O12 -60°; C10-C11-O12-H30 179°; hydrogen bond N13-H···O12 2.12 Å | 0.00
2: H18-N1-C2-O3 -159°; N1-C2-C4-Cl5 -73°; C8-C9-C10-C11 -159°; C9-C10-C11-O12 73°; C10-C11-O12-H30 -40°; hydrogen bond O12-H···N13 1.94 Å | 3.91
3: H18-N1-C2-O3 2°; N1-C2-C4-Cl5 5°; C8-C9-C10-C11 -54°; C9-C10-C11-O12 -63°; C10-C11-O12-H30 28°; hydrogen bond O12-H···N13 1.93 Å | 5.89
4: H18-N1-C2-O3 2°; N1-C2-C4-Cl5 8°; C8-C9-C10-C11 -53°; C9-C10-C11-O12 -60°; C10-C11-O12-H30 54°; hydrogen bond O12-H···N13 2.10 Å | 5.95
5: H18-N1-C2-O3 11°; N1-C2-C4-Cl5 50°; C8-C9-C10-C11 -51°; C9-C10-C11-O12 -172°; C10-C11-O12-H30 63° | 7.83

**NC(=O)[C@@]1(Cl)CCCc2c(C(=O)O)cccc21**

1: H18-N1-C2-O3 176°; N1-C2-C4-Cl5 1°; C9-C10-C11-O12 19°; C10-C11-O13-H26 -178° | 0.00
2: H18-N1-C2-O3 4°; N1-C2-C4-Cl5 3°; C9-C10-C11-O12 -154°; C10-C11-O13-H26 178° | 5.04
3: H18-N1-C2-O3 3°; N1-C2-C4-Cl5 107°; C9-C10-C11-O12 -20°; C10-C11-O13-H26 178° | 7.86

**NC(=O)[C@@]1(Cl)O[C@H]1C(=O)CCCc1cc2cncnc2cc1O**

1: H24-N1-C2-O3 12°; N1-C2-C4-Cl5 -145°; O6-C7-C8-O9 17°; C7-C8-C10-C11 -60°; C8-C10-C11-C12 -94°; hydrogen bond N1-H···O9 2.30 Å; hydrogen bond O23-H···O3 1.93 Å | 0.00
2: H24-N1-C2-O3 179°; N1-C2-C4-Cl5 -121°; O6-C7-C8-O9 -167°; C7-C8-C10-C11 -177°; C8-C10-C11-C12 -73°; hydrogen bond O23-H···O3 1.90 Å | 5.42
3: H24-N1-C2-O3 9°; N1-C2-C4-Cl5 -126°; O6-C7-C8-O9 14°; C7-C8-C10-C11 -166°; C8-C10-C11-C12 68° | 18.55
4: H24-N1-C2-O3 -179°; N1-C2-C4-Cl5 -13°; O6-C7-C8-O9 161°; C7-C8-C10-C11 170°; C8-C10-C11-C12 -85°; hydrogen bond O23-H···O3 1.80 Å | 19.18
5: H24-N1-C2-O3 175°; N1-C2-C4-Cl5 13°; O6-C7-C8-O9 -28°; C7-C8-C10-C11 169°; C8-C10-C11-C12 71° | 24.97